**Effects of one substituent (calculated, isolated molecules, 298.15 K, from a machine-learned potential, ±0.02 eV)**

**Bond dissociation enthalpy**

substituent: molecule; product; bond dissociation enthalpy (eV)
hydroxymethyl: Cc1ncccc1CO; Cc1ncc[c]c1CO + [H]; 4.846
carboxy: Cc1ncccc1C(=O)O; Cc1ncc[c]c1C(=O)O + [H]; 4.895
methylsulfonyl: Cc1ncccc1S(C)(=O)=O; Cc1ncc[c]c1S(C)(=O)=O + [H]; 4.920
cyano: Cc1ncccc1C#N; Cc1ncc[c]c1C#N + [H]; 4.932
fluoro: Cc1ncccc1F; Cc1ncc[c]c1F + [H]; 4.970

acetamido: CC(=O)Nc1cccc2cc(C(=O)O)[nH]c12; CC(=O)Nc1cccc2c1[N]C(C(=O)O)=C2 + [H]; 4.007
fluoro: O=C(O)c1cc2cccc(F)c2[nH]1; O=C(O)C1=Cc2cccc(F)c2[N]1 + [H]; 4.131
bromo: O=C(O)c1cc2cccc(Br)c2[nH]1; O=C(O)C1=Cc2cccc(Br)c2[N]1 + [H]; 4.184
acetoxy: CC(=O)Oc1cccc2cc(C(=O)O)[nH]c12; CC(=O)Oc1cccc2c1[N]C(C(=O)O)=C2 + [H]; 4.229
carboxy: O=C(O)c1cc2cccc(C(=O)O)c2[nH]1; O=C(O)C1=Cc2cccc(C(=O)O)c2[N]1 + [H]; 4.545

**Deprotonation enthalpy**

substituent: molecule; product; deprotonation enthalpy (eV)
carbamoyl: NC(=O)C(NC1CC1)C(=O)O; NC(=O)[C-](NC1CC1)C(=O)O; 14.688
difluoromethyl: O=C(O)C(NC1CC1)C(F)F; O=C(O)[C-](NC1CC1)C(F)F; 15.173
4-aminophenyl: Nc1ccc(C(NC2CC2)C(=O)O)cc1; Nc1ccc([C-](NC2CC2)C(=O)O)cc1; 15.363
H: O=C(O)CNC1CC1; O=C(O)[CH-]NC1CC1; 15.927
ethyl: CCC(NC1CC1)C(=O)O; CC[C-](NC1CC1)C(=O)O; 15.992